Distorted molecules, calculated positions (Å), relaxed positions (Å), forces (kcal/mol/Å, ±0.2) and work on the way back, half of force times distance (kcal/mol). Atoms in the order of the SMILES, hydrogens last

CC(=O)O[C@@H](C[C@H]1CO1)N=O:

20
positions, relaxed positions, forces, work
C 1.971 0.398 2.645 1.906 0.366 2.645 -88.8 -45.0 -3.6 3.6
C 0.567 0.732 1.934 0.627 0.747 1.972 34.8 39.9 56.1 2.4
O -0.132 1.700 2.246 -0.068 1.688 2.237 27.5 -53.3 -25.0 1.3
O 0.315 -0.173 0.974 0.334 -0.134 0.974 -1.8 16.8 4.2 0.3
C -0.902 0.044 0.340 -0.909 0.051 0.349 -15.3 -6.5 24.5 0.1
C -0.931 -0.676 -0.907 -0.927 -0.740 -0.941 58.3 -60.9 -43.4 2.8
C 0.114 -0.120 -1.945 0.062 -0.194 -1.927 -52.2 -24.6 102.0 3.2
C -0.193 -0.109 -3.276 -0.255 -0.121 -3.351 -91.6 -27.9 -105.5 7.0
O -0.311 1.094 -2.526 -0.305 1.049 -2.529 16.2 12.7 -9.6 -0.2
N -2.072 -0.449 1.192 -2.055 -0.437 1.186 12.5 2.4 -5.0 0.1
O -1.695 -0.878 2.243 -1.731 -0.836 2.272 -7.1 -3.6 8.0 0.2
H 2.144 1.173 3.353 2.171 1.121 3.375 12.0 8.7 6.8 0.0
H 1.791 -0.626 3.151 1.771 -0.596 3.136 7.9 39.1 -12.6 0.6
H 2.671 0.214 1.876 2.697 0.255 1.907 23.8 5.4 -13.2 0.2
H -1.129 1.060 0.142 -1.120 1.108 0.182 0.5 29.6 5.6 0.8
H -1.916 -0.682 -1.261 -1.931 -0.689 -1.361 -31.0 8.0 -23.3 1.4
H -0.697 -1.774 -0.742 -0.698 -1.784 -0.718 -1.5 25.4 -0.1 -0.1
H 1.099 -0.212 -1.611 1.104 -0.247 -1.635 35.0 5.6 9.8 -0.1
H -1.229 -0.526 -3.645 -1.218 -0.477 -3.693 44.1 16.8 22.5 0.1
H 0.493 -0.207 -4.095 0.544 -0.132 -4.080 16.8 11.2 1.7 0.9

Sum of the work: 24.6 kcal/mol. Energy above the relaxed shape: 25.1 kcal/mol

CC#C[C@@H]1CC=CCC1:

21
positions, relaxed positions, forces, work
C 2.321 3.183 -1.191 2.313 3.122 -1.234 -42.9 -78.6 -104.9 4.8
C 1.609 1.871 -0.898 1.594 1.905 -0.867 28.1 64.7 -0.7 0.9
C 0.990 0.893 -0.608 1.005 0.894 -0.567 -13.4 -22.4 10.1 0.1
C 0.249 -0.307 -0.220 0.265 -0.310 -0.191 41.0 25.9 37.5 0.8
C -1.013 -0.385 -0.920 -1.054 -0.412 -0.963 -61.2 -34.3 -48.1 2.8
C -1.871 -1.576 -0.474 -1.922 -1.515 -0.430 -26.1 15.8 30.2 1.8
C -1.739 -2.124 0.762 -1.722 -2.105 0.750 35.5 40.4 -24.0 0.8
C -0.580 -1.671 1.710 -0.626 -1.702 1.695 -11.2 -58.4 -19.0 1.3
C 0.042 -0.349 1.320 -0.014 -0.361 1.314 -66.7 9.2 -39.7 1.9
H 1.607 3.797 -1.806 1.653 3.821 -1.744 18.0 -4.9 22.9 1.1
H 2.714 3.630 -0.372 2.712 3.616 -0.349 22.8 32.2 54.0 0.4
H 3.113 2.864 -1.932 3.143 2.894 -1.899 -9.8 17.3 21.3 0.5
H 0.882 -1.115 -0.479 0.873 -1.184 -0.446 12.2 -28.0 -6.4 0.8
H -1.536 0.579 -0.933 -1.580 0.545 -0.900 -4.8 -5.9 10.1 0.4
H -0.895 -0.603 -1.988 -0.847 -0.577 -2.021 12.8 7.8 -1.2 0.4
H -2.777 -1.847 -1.078 -2.746 -1.841 -1.052 27.0 4.8 9.5 0.6
H -2.410 -2.895 1.037 -2.374 -2.914 1.055 -7.7 -16.0 12.0 0.1
H -0.966 -1.655 2.720 -1.021 -1.658 2.712 -1.3 2.7 7.7 0.0
H 0.150 -2.573 1.689 0.147 -2.477 1.707 -16.3 37.9 1.8 1.9
H -0.686 0.499 1.528 -0.705 0.448 1.562 20.5 -21.9 2.4 0.4
H 0.930 -0.198 1.821 0.906 -0.184 1.871 43.4 11.6 24.4 0.2

Sum of the work: 21.9 kcal/mol. Energy above the relaxed shape: 21.4 kcal/mol